Vibrations (calculated, isolated molecules, harmonic)

O=C(Nc1conn1)[C@]12CCCC[C@H]1NC2, C10H14N4O2

Harmonic vibrations (cm^-1): 15, 45, 72, 85, 128, 161, 205, 217, 220, 318, 343, 364, 367, 372, 458, 471, 489, 499, 633, 635, 687, 708, 730, 748, 766, 786, 813, 842, 868, 886, 916, 930, 962, 986, 992, 998, 1014, 1052, 1067, 1079, 1084, 1116, 1119, 1132, 1169, 1190, 1195, 1243, 1256, 1266, 1277, 1291, 1315, 1338, 1364, 1368, 1375, 1386, 1393, 1395, 1404, 1424, 1476, 1486, 1495, 1503, 1521, 1560, 1667, 1743, 3005, 3007, 3028, 3031, 3033, 3039, 3075, 3076, 3078, 3086, 3093, 3336, 3526, 3636
Zero-point energy: 649.1 kJ/mol
Entropy at 298.15 K (vibrations below 60 cm^-1 counted as 60): 487.0 J/(mol K)
Rotational constants (GHz): 1.355, 0.274, 0.262

O=C(Nc1conn1)[C@]12CCCC[C@@H]1NC2, C10H14N4O2

Harmonic vibrations (cm^-1): 42, 54, 99, 108, 149, 210, 229, 266, 310, 341, 356, 361, 384, 400, 460, 481, 530, 565, 634, 668, 704, 737, 747, 755, 789, 801, 812, 831, 837, 854, 923, 939, 947, 965, 983, 987, 1012, 1053, 1055, 1064, 1076, 1117, 1122, 1151, 1176, 1192, 1201, 1240, 1252, 1258, 1274, 1284, 1308, 1329, 1341, 1357, 1365, 1372, 1380, 1390, 1408, 1450, 1488, 1495, 1501, 1511, 1516, 1571, 1664, 1728, 2957, 3025, 3035, 3044, 3048, 3054, 3085, 3097, 3103, 3117, 3118, 3335, 3434, 3521
Zero-point energy: 651.6 kJ/mol
Entropy at 298.15 K (vibrations below 60 cm^-1 counted as 60): 470.6 J/(mol K)
Rotational constants (GHz): 1.076, 0.338, 0.315